## Computed enthalpies of isomers (isolated molecules, 298.15 K)

### C8H9NO2 (±0.5 kcal/mol)

{"isomer": "c1cc([C@H]2COCO2)ccn1", "enthalpy_above_the_lowest_of_these_kcal_per_mol": 8.6}
{"isomer": "Nc1ccc([C@H]2COO2)cc1", "enthalpy_above_the_lowest_of_these_kcal_per_mol": 67.0}
{"isomer": "C=CC[C@H]1C(=O)OC[C@@H]1C#N", "enthalpy_above_the_lowest_of_these_kcal_per_mol": 1.1}
{"isomer": "C=C(C)[C@H]1C(=O)OC[C@@H]1C#N", "enthalpy_above_the_lowest_of_these_kcal_per_mol": 0.0}
{"isomer": "c1coc(N2C[C@H]2[C@@H]2CO2)c1", "enthalpy_above_the_lowest_of_these_kcal_per_mol": 61.8}

### C9H12ClN3O2 (±0.7 kcal/mol)

{"isomer": "CCCC(=O)Nc1ncncc1[C@H](O)Cl", "enthalpy_above_the_lowest_of_these_kcal_per_mol": 0.0}
{"isomer": "O[C@H](Cl)COCc1nnc2c(n1)CCC2", "enthalpy_above_the_lowest_of_these_kcal_per_mol": 43.4}

### C13H16O (±0.6 kcal/mol)

{"isomer": "C=C(CO/C=C\\CC)c1ccccc1", "enthalpy_above_the_lowest_of_these_kcal_per_mol": 37.2}
{"isomer": "COc1ccc(/C(C)=C\\C2CC2)cc1", "enthalpy_above_the_lowest_of_these_kcal_per_mol": 43.0}
{"isomer": "C=CCOC/C=C/Cc1ccccc1", "enthalpy_above_the_lowest_of_these_kcal_per_mol": 44.6}
{"isomer": "C=C[C@H](Cc1ccccc1)O/C=C\\C", "enthalpy_above_the_lowest_of_these_kcal_per_mol": 37.8}
{"isomer": "CCc1ccc2cc(C(C)C)oc2c1", "enthalpy_above_the_lowest_of_these_kcal_per_mol": 0.9}
{"isomer": "c1ccc2c(c1)CC[C@H]1CCCO[C@H]21", "enthalpy_above_the_lowest_of_these_kcal_per_mol": 0.0}
{"isomer": "Cc1ccc([C@H]2CC[C@@H](C=O)C2)cc1", "enthalpy_above_the_lowest_of_these_kcal_per_mol": 5.0}
{"isomer": "C=C(C)C[C@H](C=O)c1ccc(C)cc1", "enthalpy_above_the_lowest_of_these_kcal_per_mol": 17.7}

### C17H31BNO4P (±0.3 kcal/mol)

{"isomer": "CN[C@H]1C[C@H](B(O)O)C[C@H]2CC[C@H](P(C)C)C[C@@]21OC(=O)C1CC1", "enthalpy_above_the_lowest_of_these_kcal_per_mol": 0.0}
{"isomer": "CN[C@H]1C[C@H](B(O)O)C[C@H]2CC[C@@H](P(C)C)C[C@]21OC(=O)C1CC1", "enthalpy_above_the_lowest_of_these_kcal_per_mol": 4.1}
{"isomer": "CN[C@H]1C[C@H](B(O)O)C[C@@H]2CC[C@H](P(C)C)C[C@]21OC(=O)C1CC1", "enthalpy_above_the_lowest_of_these_kcal_per_mol": 5.1}
{"isomer": "CN[C@H]1C[C@H](B(O)O)C[C@@H]2CC[C@H](P(C)C)C[C@@]21OC(=O)C1CC1", "enthalpy_above_the_lowest_of_these_kcal_per_mol": 3.4}

### C9H12FN5O5S (±0.3 kcal/mol)

{"isomer": "CO[C@]1(C(=O)CSc2nnno2)C[C@@H](F)[C@@H]([N+](=O)[O-])CN1", "enthalpy_above_the_lowest_of_these_kcal_per_mol": 2.6}
{"isomer": "CO[C@]1(C(=O)CSc2nnno2)C[C@H](F)[C@@H]([N+](=O)[O-])CN1", "enthalpy_above_the_lowest_of_these_kcal_per_mol": 0.0}
{"isomer": "CO[C@]1(C(=O)CSc2nnno2)C[C@@H](F)[C@H]([N+](=O)[O-])CN1", "enthalpy_above_the_lowest_of_these_kcal_per_mol": 1.5}
{"isomer": "CO[C@]1(C(=O)CSc2nnno2)C[C@H](F)[C@H]([N+](=O)[O-])CN1", "enthalpy_above_the_lowest_of_these_kcal_per_mol": 1.8}

### C9H16F3O3P (±0.3 kcal/mol)

{"isomer": "COC[P@](C)[C@H]1CCCO[C@H]1OC(F)(F)F", "enthalpy_above_the_lowest_of_these_kcal_per_mol": 5.3}
{"isomer": "COC[P@](C)[C@@H]1CCCO[C@H]1OC(F)(F)F", "enthalpy_above_the_lowest_of_these_kcal_per_mol": 1.0}
{"isomer": "COC[P@](C)[C@H]1CCCO[C@@H]1OC(F)(F)F", "enthalpy_above_the_lowest_of_these_kcal_per_mol": 0.5}
{"isomer": "COC[P@](C)[C@@H]1CCCO[C@@H]1OC(F)(F)F", "enthalpy_above_the_lowest_of_these_kcal_per_mol": 0.0}